Bonds broken and formed, computed (gas phase, 298.15 K, bond dissociation enthalpies in kJ/mol, machine-learned potential, ±2 kJ/mol)

NCC#CCc1ccccc1 + hydrogen bromide, Br → bromobenzene, Brc1ccccc1 + CC#CCN; broken C-C in NCC#CCc1ccccc1 376.9, Br-H in hydrogen bromide, Br 364.7; formed C-Br in bromobenzene, Brc1ccccc1 343.3, C-H in CC#CCN 380.2; ΔH 741.6 - 723.5 = 18.1 kJ/mol

NCCC#CCF + water, O → OCC#CCF + methylamine, CN; broken C-C in NCCC#CCF 302.5, O-H in water, O 496.4; formed C-O in OCC#CCF 338.2, C-H in methylamine, CN 387.8; ΔH 798.9 - 726.0 = 72.9 kJ/mol

NCCC#CCO + chloromethane, CCl → COCC#CCCN + hydrogen chloride, Cl; broken O-H in NCCC#CCO 443.8, C-Cl in chloromethane, CCl 349.7; formed O-C in COCC#CCCN 353.9, H-Cl in hydrogen chloride, Cl 431.1; ΔH 793.5 - 785.0 = 8.5 kJ/mol